Calculated conformers of Br[C@@H]1C=C[C@@H]([C@H]2CO2)C=C1 (isolated molecules, atoms numbered as in the SMILES, hydrogens last, from a machine-learned potential, ±0.004 eV)

| conformer | shape | relative energy (eV) |
| --- | --- | --- |
| 1 | C4-C5-C6-C7 -142° | 0.000 |
| 2 | C4-C5-C6-C7 97° | 0.016 |
| 3 | C4-C5-C6-C7 -19° | 0.081 |

19
Br[C@@H]1C=C[C@@H]([C@H]2CO2)C=C1 conformer 1, 0.000 eV
Br -1.4808 2.2317 -2.9897
C -0.2411 1.9079 -1.4625
C 0.6606 0.7849 -1.8212
C 0.6913 -0.3597 -1.1372
C -0.1552 -0.6314 0.0672
C 0.7228 -1.0124 1.2385
C 0.3124 -2.0379 2.1938
O 1.2914 -2.3190 1.1868
C -1.0274 0.5288 0.4339
C -1.0595 1.6758 -0.2459
H 0.2905 2.8546 -1.4191
H 1.3010 0.9283 -2.6807
H 1.3719 -1.1478 -1.4336
H -0.7852 -1.5057 -0.1369
H 1.4118 -0.2416 1.5697
H 0.6938 -2.0165 3.2059
H -0.6390 -2.5353 2.0509
H -1.6497 0.4137 1.3132
H -1.7098 2.4816 0.0670

19
Br[C@@H]1C=C[C@@H]([C@H]2CO2)C=C1 conformer 2, 0.016 eV
Br -2.4065 -2.2055 2.1598
C -1.5554 -1.4841 0.5088
C -0.1331 -1.9070 0.4976
C 0.8755 -1.0353 0.5308
C 0.6906 0.4506 0.5656
C 1.5232 1.0864 -0.5327
C 0.9635 1.4573 -1.8282
O 1.2590 2.4518 -0.8359
C -0.7474 0.8554 0.4984
C -1.7585 -0.0145 0.4780
H -2.1329 -1.9875 -0.2622
H 0.0613 -2.9705 0.4743
H 1.8943 -1.4042 0.5250
H 1.1047 0.8276 1.5103
H 2.5809 0.8440 -0.4888
H -0.0923 1.2987 -2.0076
H 1.6032 1.4833 -2.7000
H -0.9485 1.9179 0.4630
H -2.7814 0.3355 0.4437

19
Br[C@@H]1C=C[C@@H]([C@H]2CO2)C=C1 conformer 3, 0.081 eV
Br 3.6570 -0.3713 1.5111
C 1.6653 -0.4255 1.4716
C 1.2522 -1.2921 0.3400
C 0.4803 -0.8592 -0.6566
C -0.0589 0.5331 -0.7477
C -1.5744 0.5951 -0.8145
C -2.4328 -0.5234 -1.1982
O -2.2991 -0.1308 0.1719
C 0.4044 1.3995 0.3847
C 1.1645 0.9686 1.3907
H 1.4448 -0.8809 2.4335
H 1.6201 -2.3090 0.3456
H 0.2314 -1.5414 -1.4593
H 0.2915 0.9777 -1.6888
H -1.9601 1.5968 -0.9819
H -1.9962 -1.4836 -1.4361
H -3.3998 -0.3194 -1.6395
H 0.0614 2.4274 0.3826
H 1.4484 1.6384 2.1907